# Conformers (calculated, isolated molecules, atoms numbered as in the SMILES, hydrogens last, ±0.004 eV)

## CC(=O)NC[Si@@](C)(C/N=N/[C@@H]1CCOCN1)c1cnco1

conformer: shape | ΔE (eV)
1: C1-C2-N4-C5 -172°; C2-N4-C5-Si6 29°; N4-C5-Si6-C7 -97°; C5-Si6-C8-N9 12°; Si6-C8-N9-N10 89°; N10 on C11 equatorial | 0.000
2: C1-C2-N4-C5 179°; C2-N4-C5-Si6 6°; N4-C5-Si6-C7 -77°; C5-Si6-C8-N9 141°; Si6-C8-N9-N10 -109°; N10 on C11 equatorial | 0.082
3: C1-C2-N4-C5 -179°; C2-N4-C5-Si6 126°; N4-C5-Si6-C7 -40°; C5-Si6-C8-N9 -35°; Si6-C8-N9-N10 -94°; N10 on C11 equatorial; hydrogen bond N4-H···N16 2.29 Å | 0.113
4: C1-C2-N4-C5 -178°; C2-N4-C5-Si6 111°; N4-C5-Si6-C7 54°; C5-Si6-C8-N9 171°; Si6-C8-N9-N10 94°; N10 on C11 equatorial | 0.193
5: C1-C2-N4-C5 -175°; C2-N4-C5-Si6 132°; N4-C5-Si6-C7 178°; C5-Si6-C8-N9 -62°; Si6-C8-N9-N10 100°; hydrogen bond N16-H···O3 2.01 Å | 0.297

## CC(=O)NC[Si@@](C)(C/N=N/[C@H]1CCOCN1)c1cnco1

1: C1-C2-N4-C5 -172°; C2-N4-C5-Si6 25°; N4-C5-Si6-C7 -92°; C5-Si6-C8-N9 6°; Si6-C8-N9-N10 95°; N10 on C11 equatorial | 0.000
2: C1-C2-N4-C5 -170°; C2-N4-C5-Si6 86°; N4-C5-Si6-C7 -64°; C5-Si6-C8-N9 -78°; Si6-C8-N9-N10 102°; N10 on C11 equatorial | 0.097
3: C1-C2-N4-C5 176°; C2-N4-C5-Si6 -129°; N4-C5-Si6-C7 161°; C5-Si6-C8-N9 41°; Si6-C8-N9-N10 103°; N10 on C11 equatorial | 0.172
4: C1-C2-N4-C5 -172°; C2-N4-C5-Si6 42°; N4-C5-Si6-C7 -98°; C5-Si6-C8-N9 46°; Si6-C8-N9-N10 -107° | 0.180
5: C1-C2-N4-C5 -179°; C2-N4-C5-Si6 -170°; N4-C5-Si6-C7 -172°; C5-Si6-C8-N9 101°; Si6-C8-N9-N10 -69°; N10 on C11 axial; hydrogen bond N4-H···N10 2.27 Å | 0.186

## CC(=O)NC[Si@@](C)(CNN)c1ccccc1C(=O)OC(F)(F)F

1: C1-C2-N4-C5 -174°; C2-N4-C5-Si6 -47°; N4-C5-Si6-C7 -35°; C5-Si6-C8-N9 130°; Si6-C8-N9-N10 176° | 0.000
2: C1-C2-N4-C5 -176°; C2-N4-C5-Si6 111°; N4-C5-Si6-C7 -63°; C5-Si6-C8-N9 1°; Si6-C8-N9-N10 179° | 0.076
3: C1-C2-N4-C5 -176°; C2-N4-C5-Si6 72°; N4-C5-Si6-C7 -118°; C5-Si6-C8-N9 -173°; Si6-C8-N9-N10 176° | 0.086
4: C1-C2-N4-C5 -177°; C2-N4-C5-Si6 95°; N4-C5-Si6-C7 65°; C5-Si6-C8-N9 -143°; Si6-C8-N9-N10 -61° | 0.088
5: C1-C2-N4-C5 -173°; C2-N4-C5-Si6 78°; N4-C5-Si6-C7 -102°; C5-Si6-C8-N9 55°; Si6-C8-N9-N10 177° | 0.169